Conformers (computed, gas phase, atoms numbered as in the SMILES, hydrogens last, ±0.004 eV)

**CC[P@@](C)[C@]12CCC[C@@H](S(C)(=O)=O)[C@@H]1C[C@H](O)N2**

{"conformer": "1", "shape": "C1-C2-P3-C4 70°; C2-P3-C5-C6 168°; C8-C9-S10-C11 -54°; C15-C16-O17-H41 150°; P3 on C5 axial; N18 on C5 equatorial; S10 on C9 equatorial; C15 on C14 equatorial", "delta_e_ev": 0.000}
{"conformer": "2", "shape": "C1-C2-P3-C4 61°; C2-P3-C5-C6 -68°; C8-C9-S10-C11 69°; C15-C16-O17-H41 -46°; P3 on C5 axial; N18 on C5 equatorial; S10 on C9 equatorial; C15 on C14 equatorial", "delta_e_ev": 0.001}
{"conformer": "3", "shape": "C1-C2-P3-C4 178°; C2-P3-C5-C6 -35°; C8-C9-S10-C11 71°; C15-C16-O17-H41 -57°; P3 on C5 axial; N18 on C5 equatorial; S10 on C9 equatorial; C15 on C14 equatorial", "delta_e_ev": 0.041}
{"conformer": "4", "shape": "C1-C2-P3-C4 -30°; C2-P3-C5-C6 -148°; C8-C9-S10-C11 -57°; C15-C16-O17-H41 -172°; P3 on C5 axial; N18 on C5 equatorial; S10 on C9 equatorial; C15 on C14 equatorial", "delta_e_ev": 0.065}
{"conformer": "5", "shape": "C1-C2-P3-C4 176°; C2-P3-C5-C6 -33°; C8-C9-S10-C11 -55°; C15-C16-O17-H41 -66°; P3 on C5 axial; N18 on C5 equatorial; S10 on C9 equatorial; C15 on C14 equatorial", "delta_e_ev": 0.093}

**CC[P@@](C)[C@@H]1[C@H](C=O)CCC[C@@]1(CCc1nnn[nH]1)NO**

{"conformer": "1", "shape": "C1-C2-P3-C4 78°; C2-P3-C5-C6 -80°; C5-C6-C7-O8 -126°; C11-C12-C13-C14 -169°; C12-C13-C14-C15 -55°; P3 on C5 axial; C7 on C6 equatorial; C13 on C12 equatorial; N20 on C12 axial", "delta_e_ev": 0.000}
{"conformer": "2", "shape": "C1-C2-P3-C4 -45°; C2-P3-C5-C6 -135°; C5-C6-C7-O8 34°; C11-C12-C13-C14 47°; C12-C13-C14-C15 65°; P3 on C5 axial; C7 on C6 equatorial; C13 on C12 equatorial; N20 on C12 axial; hydrogen bond N19-H···O21 2.02 Å", "delta_e_ev": 0.026}
{"conformer": "3", "shape": "C1-C2-P3-C4 72°; C2-P3-C5-C6 -157°; C5-C6-C7-O8 -119°; C11-C12-C13-C14 -176°; C12-C13-C14-C15 168°; P3 on C5 equatorial; C7 on C6 axial; C13 on C12 axial; N20 on C12 equatorial; hydrogen bond N19-H···O8 2.10 Å", "delta_e_ev": 0.035}
{"conformer": "4", "shape": "C1-C2-P3-C4 -178°; C2-P3-C5-C6 -39°; C5-C6-C7-O8 -131°; C11-C12-C13-C14 83°; C12-C13-C14-C15 94°; P3 on C5 equatorial; C7 on C6 axial; C13 on C12 axial; N20 on C12 equatorial", "delta_e_ev": 0.091}
{"conformer": "5", "shape": "C1-C2-P3-C4 86°; C2-P3-C5-C6 -137°; C5-C6-C7-O8 -143°; C11-C12-C13-C14 63°; C12-C13-C14-C15 172°; P3 on C5 equatorial; C7 on C6 axial; C13 on C12 axial; N20 on C12 equatorial", "delta_e_ev": 0.110}

**CC[P@@](C)[C@H]1[C@@H](C=O)CCC[C@@]1(CCc1nnn[nH]1)NO**

{"conformer": "1", "shape": "C1-C2-P3-C4 69°; C2-P3-C5-C6 40°; C5-C6-C7-O8 -60°; C11-C12-C13-C14 153°; C12-C13-C14-C15 172°; P3 on C5 equatorial; C7 on C6 axial; C13 on C12 equatorial; N20 on C12 axial", "delta_e_ev": 0.000}
{"conformer": "2", "shape": "C1-C2-P3-C4 69°; C2-P3-C5-C6 -25°; C5-C6-C7-O8 125°; C11-C12-C13-C14 175°; C12-C13-C14-C15 -114°; P3 on C5 axial; C7 on C6 equatorial; C13 on C12 axial; N20 on C12 equatorial; hydrogen bond O21-H···N16 1.95 Å", "delta_e_ev": 0.045}
{"conformer": "3", "shape": "C1-C2-P3-C4 169°; C2-P3-C5-C6 -37°; C5-C6-C7-O8 123°; C11-C12-C13-C14 44°; C12-C13-C14-C15 66°; P3 on C5 axial; C7 on C6 equatorial; C13 on C12 axial; N20 on C12 equatorial; hydrogen bond N19-H···O21 2.01 Å", "delta_e_ev": 0.073}
{"conformer": "4", "shape": "C1-C2-P3-C4 75°; C2-P3-C5-C6 69°; C5-C6-C7-O8 148°; C11-C12-C13-C14 68°; C12-C13-C14-C15 -73°; P3 on C5 equatorial; C7 on C6 axial; C13 on C12 equatorial; N20 on C12 axial", "delta_e_ev": 0.151}
{"conformer": "5", "shape": "C1-C2-P3-C4 83°; C2-P3-C5-C6 157°; C5-C6-C7-O8 143°; C11-C12-C13-C14 65°; C12-C13-C14-C15 176°; P3 on C5 axial; C7 on C6 equatorial; C13 on C12 axial; N20 on C12 equatorial", "delta_e_ev": 0.183}

**CC[P@@](C)[C@@H]1C[C@@H](OC)CCN1**

{"conformer": "1", "shape": "C1-C2-P3-C4 68°; C2-P3-C5-C6 72°; C6-C7-O8-C9 -68°; P3 on C5 equatorial; O8 on C7 axial", "delta_e_ev": 0.000}
{"conformer": "2", "shape": "C1-C2-P3-C4 -57°; C2-P3-C5-C6 -171°; C6-C7-O8-C9 -169°; P3 on C5 equatorial; O8 on C7 axial", "delta_e_ev": 0.019}
{"conformer": "3", "shape": "C1-C2-P3-C4 70°; C2-P3-C5-C6 -175°; C6-C7-O8-C9 -67°; P3 on C5 equatorial; O8 on C7 axial", "delta_e_ev": 0.025}
{"conformer": "4", "shape": "C1-C2-P3-C4 70°; C2-P3-C5-C6 -175°; C6-C7-O8-C9 -168°; P3 on C5 equatorial; O8 on C7 axial", "delta_e_ev": 0.030}
{"conformer": "5", "shape": "C1-C2-P3-C4 -174°; C2-P3-C5-C6 93°; C6-C7-O8-C9 -74°; P3 on C5 equatorial; O8 on C7 axial", "delta_e_ev": 0.051}